**Computed bond lengths and angles (gas phase, atoms numbered as in the SMILES, hydrogens last)**

C[C@H]1N[C@H](Br)C[C@@H](NC(=O)[C@]2(C#N)[C@H](C(=O)O)NC2(C)C)[C@H]1Cl:

bond,length (Å)
C1-C2,1.514
C2-N3,1.457
N3-C4,1.395
C4-Br5,2.065
C4-C6,1.515
C6-C7,1.519
C7-N8,1.446
N8-C9,1.352
C9=O10,1.217
C9-C11,1.532
C11-C12,1.454
C12#N13,1.156
C11-C14,1.554
C14-C15,1.508
C15=O16,1.200
C15-O17,1.339
C14-N18,1.465
N18-C19,1.492
C19-C20,1.512
C19-C21,1.521
C7-C22,1.529
C22-Cl23,1.796
C22-C2,1.523
C19-C11,1.583

angle,value (degrees)
C1-C2-N3,109.8
C1-C2-C22,113.8
N3-C2-C22,109.2
C2-N3-C4,117.1
N3-C4-Br5,112.7
N3-C4-C6,112.5
Br5-C4-C6,107.0
C4-C6-C7,110.9
C6-C7-N8,110.1
C6-C7-C22,110.9
N8-C7-C22,113.0
C7-N8-C9,120.1
N8-C9-O10,123.3
N8-C9-C11,115.5

C[C@H]1N[C@H](C(=O)[C@H](O)c2ccnnc2)CC[C@@H](NN)O1:

bond,length (Å)
C1-C2,1.510
C2-N3,1.457
N3-C4,1.457
C4-C5,1.521
C5=O6,1.213
C5-C7,1.529
C7-O8,1.402
C7-C9,1.511
C9:C10,1.378
C10:C11,1.393
C11:N12,1.331
N12:N13,1.334
N13:C14,1.328
C4-C15,1.534
C15-C16,1.524
C16-C17,1.518
C17-N18,1.430
N18-N19,1.427
C17-O20,1.431
O20-C2,1.419
C14:C9,1.394

angle,value (degrees)
C1-C2-N3,112.2
C1-C2-O20,105.8
N3-C2-O20,113.1
C2-N3-C4,114.8
N3-C4-C5,111.5
N3-C4-C15,113.3
C5-C4-C15,109.4
C4-C5-O6,121.3
C4-C5-C7,120.5
O6-C5-C7,118.2
C5-C7-O8,109.1
C5-C7-C9,109.8
O8-C7-C9,110.5
C7-C9-C10,122.0